Computed effects of one substituent (gas phase, 298.15 K, ±1.9 kJ/mol):

Bond dissociation enthalpy

substituent: molecule | product | bond dissociation enthalpy (kJ/mol)
aminomethyl: NCC(NC(=O)c1ccccc1)c1ccccc1 | NCC(NC(=O)c1c[c]ccc1)c1ccccc1 + [H] | 468
methyl: CC(NC(=O)c1ccccc1)c1ccccc1 | CC(NC(=O)c1c[c]ccc1)c1ccccc1 + [H] | 471
formyl: O=CC(NC(=O)c1ccccc1)c1ccccc1 | O=CC(NC(=O)c1c[c]ccc1)c1ccccc1 + [H] | 472
methoxy: COC(NC(=O)c1ccccc1)c1ccccc1 | COC(NC(=O)c1c[c]ccc1)c1ccccc1 + [H] | 472
ethynyl: C#CC(NC(=O)c1ccccc1)c1ccccc1 | C#CC(NC(=O)c1c[c]ccc1)c1ccccc1 + [H] | 472
bromo: O=C(NC(Br)c1ccccc1)c1ccccc1 | O=C(NC(Br)c1ccccc1)c1c[c]ccc1 + [H] | 472
cyano: N#CC(NC(=O)c1ccccc1)c1ccccc1 | N#CC(NC(=O)c1c[c]ccc1)c1ccccc1 + [H] | 473
amino: NC(NC(=O)c1ccccc1)c1ccccc1 | NC(NC(=O)c1c[c]ccc1)c1ccccc1 + [H] | 473

acetamido: CC(=O)Nc1cc(N)[nH]n1 | CC(=O)NC1=N[N]C(N)=C1 + [H] | 359
hydroxy: Nc1cc(O)n[nH]1 | NC1=CC(O)=N[N]1 + [H] | 362
mercapto: Nc1cc(S)n[nH]1 | NC1=CC(S)=N[N]1 + [H] | 363
methylthio: CSc1cc(N)[nH]n1 | CSC1=N[N]C(N)=C1 + [H] | 364
tert-butyl: CC(C)(C)c1cc(N)[nH]n1 | CC(C)(C)C1=N[N]C(N)=C1 + [H] | 370
methyl: Cc1cc(N)[nH]n1 | CC1=N[N]C(N)=C1 + [H] | 374
cyano: N#Cc1cc(N)[nH]n1 | N#CC1=N[N]C(N)=C1 + [H] | 381
methoxycarbonyl: COC(=O)c1cc(N)[nH]n1 | COC(=O)C1=N[N]C(N)=C1 + [H] | 382

Deprotonation enthalpy

substituent: molecule | product | deprotonation enthalpy (kJ/mol)
carboxy: O=C(O)CC[N+](=O)[O-] | O=C(O)C[CH-][N+](=O)[O-] | 1397
dimethylphosphoryl: CP(C)(=O)CC[N+](=O)[O-] | CP(C)(=O)C[CH-][N+](=O)[O-] | 1432
benzyl: O=[N+]([O-])CCCc1ccccc1 | O=[N+]([O-])[CH-]CCc1ccccc1 | 1474
aminomethyl: NCCC[N+](=O)[O-] | NCC[CH-][N+](=O)[O-] | 1475
dimethylamino: CN(C)CC[N+](=O)[O-] | CN(C)C[CH-][N+](=O)[O-] | 1477
amino: NCC[N+](=O)[O-] | NC[CH-][N+](=O)[O-] | 1479
allyl: C=CCCC[N+](=O)[O-] | C=CCC[CH-][N+](=O)[O-] | 1482
isopropyl: CC(C)CC[N+](=O)[O-] | CC(C)C[CH-][N+](=O)[O-] | 1485